Computed conformers (isolated molecules, atoms numbered as in the SMILES, hydrogens last, machine-learned potential, ±0.4 kJ/mol)

**C=C[C@@H](CF)OC/C=C/C**

conformer: shape | energy above the lowest (kJ/mol)
1: C1-C2-C3-C4 118°; C2-C3-C4-F5 54°; C2-C3-O6-C7 67°; C3-O6-C7-C8 67°; O6-C7-C8-C9 -120° | 0.0
2: C1-C2-C3-C4 118°; C2-C3-C4-F5 -63°; C2-C3-O6-C7 70°; C3-O6-C7-C8 175°; O6-C7-C8-C9 122° | 2.2
3: C1-C2-C3-C4 -126°; C2-C3-C4-F5 -63°; C2-C3-O6-C7 142°; C3-O6-C7-C8 -74°; O6-C7-C8-C9 120° | 3.5
4: C1-C2-C3-C4 -121°; C2-C3-C4-F5 -64°; C2-C3-O6-C7 148°; C3-O6-C7-C8 -80°; O6-C7-C8-C9 -5° | 5.0

**C=C[C@@H](CF)OC/C=C\C**

1: C1-C2-C3-C4 118°; C2-C3-C4-F5 -172°; C2-C3-O6-C7 75°; C3-O6-C7-C8 72°; O6-C7-C8-C9 -121° | 0.0
2: C1-C2-C3-C4 117°; C2-C3-C4-F5 53°; C2-C3-O6-C7 66°; C3-O6-C7-C8 69°; O6-C7-C8-C9 -126° | 0.8
3: C1-C2-C3-C4 106°; C2-C3-C4-F5 -175°; C2-C3-O6-C7 149°; C3-O6-C7-C8 -68°; O6-C7-C8-C9 118° | 4.0
4: C1-C2-C3-C4 118°; C2-C3-C4-F5 -171°; C2-C3-O6-C7 75°; C3-O6-C7-C8 178°; O6-C7-C8-C9 135° | 4.1
5: C1-C2-C3-C4 118°; C2-C3-C4-F5 53°; C2-C3-O6-C7 68°; C3-O6-C7-C8 179°; O6-C7-C8-C9 -125° | 6.5

**C=C[C@@H](CF)OC/C=C\C(N)=O**

1: C1-C2-C3-C4 119°; C2-C3-C4-F5 -176°; C2-C3-O6-C7 78°; C3-O6-C7-C8 -180°; O6-C7-C8-C9 -80°; hydrogen bond N11-H···O6 2.07 Å | 0.0
2: C1-C2-C3-C4 118°; C2-C3-C4-F5 -177°; C2-C3-O6-C7 68°; C3-O6-C7-C8 60°; O6-C7-C8-C9 73°; hydrogen bond N11-H···O6 1.99 Å | 2.9
3: C1-C2-C3-C4 -114°; C2-C3-C4-F5 -169°; C2-C3-O6-C7 155°; C3-O6-C7-C8 -173°; O6-C7-C8-C9 81°; hydrogen bond N11-H···O6 2.07 Å | 7.3
4: C1-C2-C3-C4 -124°; C2-C3-C4-F5 -64°; C2-C3-O6-C7 152°; C3-O6-C7-C8 -179°; O6-C7-C8-C9 -178° | 7.8
5: C1-C2-C3-C4 125°; C2-C3-C4-F5 54°; C2-C3-O6-C7 82°; C3-O6-C7-C8 88°; O6-C7-C8-C9 -118° | 8.4